# Proton affinities, calculated (gas phase, 298.15 K, from a machine-learned potential, ±0.5 kcal/mol)

## NCC1CCN(CN)C1

ion formed          atom  proton affinity (kcal/mol)
NCC1CC[NH+](CN)C1   N     244.1
NCC1CCN(C[NH3+])C1  N     234.2

## NCC1CCN(O)C1

ion formed         atom  proton affinity (kcal/mol)
NCC1CC[NH+](O)C1   N     234.5
[NH3+]CC1CCN(O)C1  N     227.9

## NCC1CCN(S)C1

ion formed         atom  proton affinity (kcal/mol)
NCC1CC[NH+](S)C1   N     229.3
[NH3+]CC1CCN(S)C1  N     228.4
NCC1CCN([SH2+])C1  S     190.1

## NCN1CCC(Br)C1

ion formed          atom  proton affinity (kcal/mol)
NC[NH+]1CCC(Br)C1   N     231.4
[NH3+]CN1CCC(Br)C1  N     225.0

## NCN1CCC(CO)C1

ion formed          atom  proton affinity (kcal/mol)
NC[NH+]1CCC(CO)C1   N     239.7
[NH3+]CN1CCC(CO)C1  N     229.4

## NCN1CCC(O)C1

ion formed         atom  proton affinity (kcal/mol)
NC[NH+]1CCC(O)C1   N     234.7
[NH3+]CN1CCC(O)C1  N     229.4